Conformers, calculated (isolated molecules, atoms numbered as in the SMILES, hydrogens last, ±0.4 kJ/mol)

**N#Cc1ccc([C@@H](CN)CC2CC2)cc1**

{"conformer": "1", "shape": "C5-C6-C7-C8 116°; C6-C7-C8-N9 -61°; C7-C8-N9-H21 -176°; C6-C7-C10-C11 60°; C7-C10-C11-C12 151°", "delta_e_kj_per_mol": 0.00}
{"conformer": "2", "shape": "C5-C6-C7-C8 -60°; C6-C7-C8-N9 -60°; C7-C8-N9-H21 -176°; C6-C7-C10-C11 63°; C7-C10-C11-C12 -90°", "delta_e_kj_per_mol": 1.02}
{"conformer": "3", "shape": "C5-C6-C7-C8 -63°; C6-C7-C8-N9 -171°; C7-C8-N9-H21 71°; C6-C7-C10-C11 63°; C7-C10-C11-C12 153°", "delta_e_kj_per_mol": 2.85}
{"conformer": "4", "shape": "C5-C6-C7-C8 114°; C6-C7-C8-N9 -59°; C7-C8-N9-H21 -175°; C6-C7-C10-C11 173°; C7-C10-C11-C12 163°", "delta_e_kj_per_mol": 3.10}
{"conformer": "5", "shape": "C5-C6-C7-C8 -60°; C6-C7-C8-N9 -57°; C7-C8-N9-H21 -61°; C6-C7-C10-C11 169°; C7-C10-C11-C12 -149°", "delta_e_kj_per_mol": 4.62}

**CN(CCCO)[C@@]1(S(C)(=O)=O)CC[C@@H]([Si](C)(C)C)S1**

{"conformer": "1", "shape": "C1-N2-C3-C4 79°; N2-C3-C4-C5 63°; C3-C4-C5-O6 65°; C4-C5-O6-H29 -68°; C1-N2-C7-S8 -158°; hydrogen bond O6-H···O11 1.92 Å", "delta_e_kj_per_mol": 0.00}
{"conformer": "2", "shape": "C1-N2-C3-C4 -85°; N2-C3-C4-C5 -64°; C3-C4-C5-O6 -62°; C4-C5-O6-H29 71°; C1-N2-C7-S8 -59°", "delta_e_kj_per_mol": 5.28}
{"conformer": "3", "shape": "C1-N2-C3-C4 -72°; N2-C3-C4-C5 -49°; C3-C4-C5-O6 -55°; C4-C5-O6-H29 61°; C1-N2-C7-S8 -71°", "delta_e_kj_per_mol": 12.46}
{"conformer": "4", "shape": "C1-N2-C3-C4 71°; N2-C3-C4-C5 49°; C3-C4-C5-O6 59°; C4-C5-O6-H29 -90°; C1-N2-C7-S8 -165°; hydrogen bond O6-H···O11 2.06 Å", "delta_e_kj_per_mol": 17.62}
{"conformer": "5", "shape": "C1-N2-C3-C4 -85°; N2-C3-C4-C5 -68°; C3-C4-C5-O6 176°; C4-C5-O6-H29 59°; C1-N2-C7-S8 -57°", "delta_e_kj_per_mol": 19.09}